A molecule relaxed and distorted, calculated positions (Å). Atoms in the order of the SMILES, hydrogens last

COC(=O)/C(=C/Cl)C1CC1

Relaxed:
atom	x (Å)	y (Å)	z (Å)
C1	0.979	1.970	2.520
O2	0.290	0.844	1.966
C3	0.638	0.554	0.700
O4	1.445	1.193	0.074
C5	-0.064	-0.644	0.155
C6	-0.752	-1.415	1.006
Cl7	-1.511	-2.886	0.554
C8	0.123	-0.928	-1.288
C9	-1.071	-1.150	-2.174
C10	-0.272	0.113	-2.297
H11	2.051	1.792	2.527
H12	0.771	2.863	1.937
H13	0.598	2.073	3.530
H14	-0.862	-1.172	2.050
H15	1.012	-1.497	-1.525
H16	-0.986	-1.894	-2.950
H17	-2.046	-1.082	-1.716
H18	0.368	0.243	-3.154
H19	-0.710	1.023	-1.915

2.138 eV higher:
atom	x (Å)	y (Å)	z (Å)
C1	1.042	2.054	2.459
O2	0.174	0.900	1.908
C3	0.523	0.582	0.721
O4	1.401	1.123	0.027
C5	-0.186	-0.586	0.166
C6	-0.827	-1.387	0.928
Cl7	-1.505	-2.980	0.541
C8	0.129	-0.804	-1.345
C9	-1.178	-1.083	-2.266
C10	-0.244	0.229	-2.227
H11	2.042	1.984	2.543
H12	0.697	2.860	1.993
H13	0.646	1.992	3.574
H14	-0.863	-1.190	2.068
H15	0.921	-1.503	-1.520
H16	-0.965	-1.934	-2.967
H17	-2.154	-1.049	-1.616
H18	0.452	0.262	-3.113
H19	-0.734	1.136	-1.895